# Bonds broken and formed (computed, gas phase, 298.15 K, bond dissociation enthalpies in kcal/mol, ±0.5 kcal/mol)

ON=Cc1ncncn1 + hydrogen sulfide (S) -> ON=CS + c1ncncn1: ΔH 4.6 kcal/mol
  broken: C-C in ON=Cc1ncncn1 106.2, S-H in hydrogen sulfide (S) 90.9
  formed: C-S in ON=CS 84.3, C-H in c1ncncn1 108.2

C=Cc1nc(C(C)=O)cs1 + hydrogen ([H][H]) -> acetaldehyde (CC=O) + C=Cc1nccs1: ΔH 1.6 kcal/mol
  broken: C-C in C=Cc1nc(C(C)=O)cs1 101.1, H-H in hydrogen ([H][H]) 104.1
  formed: C-H in acetaldehyde (CC=O) 89.1, C-H in C=Cc1nccs1 114.5

CC(=O)c1ccc(C)nn1 + chlorine (ClCl) -> hydrogen chloride (Cl) + CC(=O)c1cc(Cl)c(C)nn1: ΔH -28.8 kcal/mol
  broken: H-C in CC(=O)c1ccc(C)nn1 111.0, Cl-Cl in chlorine (ClCl) 57.8
  formed: H-Cl in hydrogen chloride (Cl) 103.0, C-Cl in CC(=O)c1cc(Cl)c(C)nn1 94.6

COC(=O)CN(C)C(=O)CN + hydrogen sulfide (S) -> COC(=O)S + CN(C)C(=O)CN: ΔH 5.0 kcal/mol
  broken: C-C in COC(=O)CN(C)C(=O)CN 85.4, S-H in hydrogen sulfide (S) 90.9
  formed: C-S in COC(=O)S 79.3, C-H in CN(C)C(=O)CN 92.0